**Effects of one substituent (computed, gas phase, 298.15 K, machine-learned potential, ±0.02 eV)**

**Addition of bromine to the C=C bond with BrBr**

substituent,molecule,product,reaction enthalpy (eV)
H,C=CCOC(=O)CP(C)C,CP(C)CC(=O)OCC(Br)CBr,-1.257
methylthio,C=CC(OC(=O)CP(C)C)SC,CSC(OC(=O)CP(C)C)C(Br)CBr,-1.220
mercapto,C=CC(S)OC(=O)CP(C)C,CP(C)CC(=O)OC(S)C(Br)CBr,-1.212
carboxy,C=CC(OC(=O)CP(C)C)C(=O)O,CP(C)CC(=O)OC(C(=O)O)C(Br)CBr,-1.197
phenyl,C=CC(OC(=O)CP(C)C)c1ccccc1,CP(C)CC(=O)OC(c1ccccc1)C(Br)CBr,-1.193
cyanomethyl,C=CC(CC#N)OC(=O)CP(C)C,CP(C)CC(=O)OC(CC#N)C(Br)CBr,-1.166
tert-butyl,C=CC(OC(=O)CP(C)C)C(C)(C)C,CP(C)CC(=O)OC(C(Br)CBr)C(C)(C)C,-1.085

**Bond dissociation enthalpy**

substituent,molecule,product,bond dissociation enthalpy (eV)
isopropyl,C=C(C)c1cccc(C(C)C)c1,C=C(C)c1[c]c(C(C)C)ccc1 + [H],4.816
H,C=C(C)c1ccccc1,C=C(C)c1[c]cccc1 + [H],4.824
methyl,C=C(C)c1cccc(C)c1,C=C(C)c1[c]c(C)ccc1 + [H],4.838
amino,C=C(C)c1cccc(N)c1,C=C(C)c1[c]c(N)ccc1 + [H],4.873
ethynyl,C#Cc1cccc(C(=C)C)c1,C#Cc1[c]c(C(=C)C)ccc1 + [H],4.902
trifluoromethyl,C=C(C)c1cccc(C(F)(F)F)c1,C=C(C)c1[c]c(C(F)(F)F)ccc1 + [H],4.906

substituent,molecule,product,bond dissociation enthalpy (eV)
carboxy,O=C(O)N1CCN(C2CC2)CC1,O=C(O)N1[CH]CN(C2CC2)CC1 + [H],3.842
isopropyl,CC(C)N1CCN(C2CC2)CC1,CC(C)N1[CH]CN(C2CC2)CC1 + [H],3.994
tert-butyl,CC(C)(C)N1CCN(C2CC2)CC1,CC(C)(C)N1[CH]CN(C2CC2)CC1 + [H],4.001
vinyl,C=CN1CCN(C2CC2)CC1,C=CN1[CH]CN(C2CC2)CC1 + [H],4.001
phenyl,c1ccc(N2CCN(C3CC3)CC2)cc1,[CH]1CN(C2CC2)CCN1c1ccccc1 + [H],4.026
H,C1CN(C2CC2)CCN1,[CH]1CN(C2CC2)CCN1 + [H],4.032
ethyl,CCN1CCN(C2CC2)CC1,CCN1[CH]CN(C2CC2)CC1 + [H],4.040
methyl,CN1CCN(C2CC2)CC1,CN1[CH]CN(C2CC2)CC1 + [H],4.042
benzyl,c1ccc(CN2CCN(C3CC3)CC2)cc1,[CH]1CN(C2CC2)CCN1Cc1ccccc1 + [H],4.046
hydroxymethyl,OCN1CCN(C2CC2)CC1,OCN1[CH]CN(C2CC2)CC1 + [H],4.055
aminomethyl,NCN1CCN(C2CC2)CC1,NCN1[CH]CN(C2CC2)CC1 + [H],4.057
cyclopropyl,C1CC1N1CCN(C2CC2)CC1,[CH]1CN(C2CC2)CCN1C1CC1 + [H],4.061
methylthio,CSN1CCN(C2CC2)CC1,CSN1[CH]CN(C2CC2)CC1 + [H],4.072
amino,NN1CCN(C2CC2)CC1,NN1[CH]CN(C2CC2)CC1 + [H],4.083
nitro,O=[N+]([O-])N1CCN(C2CC2)CC1,O=[N+]([O-])N1[CH]CN(C2CC2)CC1 + [H],4.083
acetyl,CC(=O)N1CCN(C2CC2)CC1,CC(=O)N1[CH]CN(C2CC2)CC1 + [H],4.090
formyl,O=CN1CCN(C2CC2)CC1,O=CN1[CH]CN(C2CC2)CC1 + [H],4.093
carbamoyl,NC(=O)N1CCN(C2CC2)CC1,NC(=O)N1[CH]CN(C2CC2)CC1 + [H],4.097
ethynyl,C#CN1CCN(C2CC2)CC1,C#CN1[CH]CN(C2CC2)CC1 + [H],4.101
methoxycarbonyl,COC(=O)N1CCN(C2CC2)CC1,COC(=O)N1[CH]CN(C2CC2)CC1 + [H],4.104
dimethylamino,CN(C)N1CCN(C2CC2)CC1,CN(C)N1[CH]CN(C2CC2)CC1 + [H],4.111
mercapto,SN1CCN(C2CC2)CC1,SN1[CH]CN(C2CC2)CC1 + [H],4.113
acetamido,CC(=O)NN1CCN(C2CC2)CC1,CC(=O)NN1[CH]CN(C2CC2)CC1 + [H],4.121
methylsulfonyl,CS(=O)(=O)N1CCN(C2CC2)CC1,CS(=O)(=O)N1[CH]CN(C2CC2)CC1 + [H],4.145
cyano,N#CN1CCN(C2CC2)CC1,N#CN1[CH]CN(C2CC2)CC1 + [H],4.158
methoxy,CON1CCN(C2CC2)CC1,CON1[CH]CN(C2CC2)CC1 + [H],4.175
trifluoromethyl,FC(F)(F)N1CCN(C2CC2)CC1,FC(F)(F)N1[CH]CN(C2CC2)CC1 + [H],4.181
hydroxy,ON1CCN(C2CC2)CC1,ON1[CH]CN(C2CC2)CC1 + [H],4.182
acetoxy,CC(=O)ON1CCN(C2CC2)CC1,CC(=O)ON1[CH]CN(C2CC2)CC1 + [H],4.185